Acidities (computed, gas phase, 298.15 K, ±0.02 eV)

**OCc1cncnc1**

ion formed	atom	deprotonation enthalpy (eV)
[O-]Cc1cncnc1	O	15.637

**OCc1ncc(F)cn1**

ion formed	atom	deprotonation enthalpy (eV)
[O-]Cc1ncc(F)cn1	O	16.151

**OCc1ncc(O)cn1**

ion formed	atom	deprotonation enthalpy (eV)
[O-]c1cnc(CO)nc1	O	14.410
[O-]Cc1ncc(O)cn1	O	16.312

**OCc1ncc(S)cn1**

ion formed	atom	deprotonation enthalpy (eV)
OCc1ncc([S-])cn1	S	14.074
[O-]Cc1ncc(S)cn1	O	16.088

**Oc1cnc(Br)nc1**

ion formed	atom	deprotonation enthalpy (eV)
[O-]c1cnc(Br)nc1	O	14.268

**Oc1cnc(F)nc1**

ion formed	atom	deprotonation enthalpy (eV)
[O-]c1cnc(F)nc1	O	14.452

**Oc1ncc(S)cn1**

ion formed	atom	deprotonation enthalpy (eV)
Oc1ncc([S-])cn1	S	14.323
[O-]c1ncc(S)cn1	O	14.560

**Sc1cnc(S)nc1**

ion formed	atom	deprotonation enthalpy (eV)
[S-]c1cnc(S)nc1	S	14.155
[S-]c1ncc(S)cn1	S	14.485